Calculated bond lengths and angles (isolated molecules, atoms numbered as in the SMILES, hydrogens last)

NCCCC(F)(F)F

{"bond": "N1-C2", "length_angstrom": 1.462}
{"bond": "C2-C3", "length_angstrom": 1.521}
{"bond": "C3-C4", "length_angstrom": 1.522}
{"bond": "C4-C5", "length_angstrom": 1.500}
{"bond": "C5-F6", "length_angstrom": 1.341}
{"bond": "C5-F7", "length_angstrom": 1.342}
{"bond": "C5-F8", "length_angstrom": 1.339}

{"angle": "N1-C2-C3", "value_degrees": 110.5}
{"angle": "C2-C3-C4", "value_degrees": 111.7}
{"angle": "C3-C4-C5", "value_degrees": 112.7}
{"angle": "C4-C5-F6", "value_degrees": 112.1}
{"angle": "C4-C5-F7", "value_degrees": 112.1}
{"angle": "C4-C5-F8", "value_degrees": 111.6}
{"angle": "F6-C5-F7", "value_degrees": 106.8}
{"angle": "F6-C5-F8", "value_degrees": 107.0}
{"angle": "F7-C5-F8", "value_degrees": 106.9}

NCCCC(F)F

{"bond": "N1-C2", "length_angstrom": 1.464}
{"bond": "C2-C3", "length_angstrom": 1.520}
{"bond": "C3-C4", "length_angstrom": 1.526}
{"bond": "C4-C5", "length_angstrom": 1.506}
{"bond": "C5-F6", "length_angstrom": 1.366}
{"bond": "C5-F7", "length_angstrom": 1.365}

{"angle": "N1-C2-C3", "value_degrees": 111.1}
{"angle": "C2-C3-C4", "value_degrees": 115.2}
{"angle": "C3-C4-C5", "value_degrees": 115.0}
{"angle": "C4-C5-F6", "value_degrees": 109.9}
{"angle": "C4-C5-F7", "value_degrees": 109.0}
{"angle": "F6-C5-F7", "value_degrees": 106.5}

NCCCC1CCC1

{"bond": "N1-C2", "length_angstrom": 1.459}
{"bond": "C2-C3", "length_angstrom": 1.523}
{"bond": "C3-C4", "length_angstrom": 1.523}
{"bond": "C4-C5", "length_angstrom": 1.512}
{"bond": "C5-C6", "length_angstrom": 1.547}
{"bond": "C6-C7", "length_angstrom": 1.544}
{"bond": "C7-C8", "length_angstrom": 1.544}
{"bond": "C8-C5", "length_angstrom": 1.545}

{"angle": "N1-C2-C3", "value_degrees": 115.9}
{"angle": "C2-C3-C4", "value_degrees": 112.7}
{"angle": "C3-C4-C5", "value_degrees": 112.9}
{"angle": "C4-C5-C6", "value_degrees": 118.8}
{"angle": "C4-C5-C8", "value_degrees": 119.2}
{"angle": "C6-C5-C8", "value_degrees": 88.0}
{"angle": "C5-C6-C7", "value_degrees": 88.2}
{"angle": "C6-C7-C8", "value_degrees": 88.1}
{"angle": "C7-C8-C5", "value_degrees": 88.3}

NCCCCN

{"bond": "N1-C2", "length_angstrom": 1.462}
{"bond": "C2-C3", "length_angstrom": 1.517}
{"bond": "C3-C4", "length_angstrom": 1.522}
{"bond": "C4-C5", "length_angstrom": 1.519}
{"bond": "C5-N6", "length_angstrom": 1.463}

{"angle": "N1-C2-C3", "value_degrees": 110.4}
{"angle": "C2-C3-C4", "value_degrees": 112.4}
{"angle": "C3-C4-C5", "value_degrees": 113.2}
{"angle": "C4-C5-N6", "value_degrees": 110.9}

NCCCCc1ccccc1

{"bond": "N1-C2", "length_angstrom": 1.460}
{"bond": "C2-C3", "length_angstrom": 1.523}
{"bond": "C3-C4", "length_angstrom": 1.522}
{"bond": "C4-C5", "length_angstrom": 1.531}
{"bond": "C5-C6", "length_angstrom": 1.505}
{"bond": "C6:C7", "length_angstrom": 1.393}
{"bond": "C7:C8", "length_angstrom": 1.392}
{"bond": "C8:C9", "length_angstrom": 1.389}
{"bond": "C9:C10", "length_angstrom": 1.392}
{"bond": "C10:C11", "length_angstrom": 1.389}
{"bond": "C11:C6", "length_angstrom": 1.396}

{"angle": "N1-C2-C3", "value_degrees": 115.7}
{"angle": "C2-C3-C4", "value_degrees": 112.5}
{"angle": "C3-C4-C5", "value_degrees": 113.3}
{"angle": "C4-C5-C6", "value_degrees": 112.7}
{"angle": "C5-C6-C7", "value_degrees": 121.4}
{"angle": "C5-C6-C11", "value_degrees": 120.2}
{"angle": "C7-C6-C11", "value_degrees": 118.4}
{"angle": "C6-C7-C8", "value_degrees": 120.9}
{"angle": "C7-C8-C9", "value_degrees": 120.1}
{"angle": "C8-C9-C10", "value_degrees": 119.5}
{"angle": "C9-C10-C11", "value_degrees": 120.1}
{"angle": "C10-C11-C6", "value_degrees": 121.0}

NCCCF

{"bond": "N1-C2", "length_angstrom": 1.462}
{"bond": "C2-C3", "length_angstrom": 1.521}
{"bond": "C3-C4", "length_angstrom": 1.508}
{"bond": "C4-F5", "length_angstrom": 1.394}

{"angle": "N1-C2-C3", "value_degrees": 110.1}
{"angle": "C2-C3-C4", "value_degrees": 112.5}
{"angle": "C3-C4-F5", "value_degrees": 109.3}